## Calculated reaction enthalpies from bond strengths (isolated molecules, 298.15 K, bond dissociation enthalpies in kcal/mol, ±0.5 kcal/mol)

[O-][N+]#CC(F)F + BrBr -> [O-][N+]#CBr + FC(F)Br: ΔH 4.6 kcal/mol
  broken: C-C in [O-][N+]#CC(F)F 91.0, Br-Br in BrBr 46.0
  formed: C-Br in [O-][N+]#CBr 62.4, C-Br in FC(F)Br 70.0

[O-][N+]#CC1CCC1 + F -> [O-][N+]#CF + C1CCC1: ΔH 43.3 kcal/mol
  broken: C-C in [O-][N+]#CC1CCC1 98.0, F-H in F 136.3
  formed: C-F in [O-][N+]#CF 91.2, C-H in C1CCC1 99.8